# Reaction enthalpies from bond strengths (computed, gas phase, 298.15 K, bond dissociation enthalpies in kcal/mol, machine-learned potential, ±0.6 kcal/mol)

O=C(OC[N+](=O)[O-])C(O)c1ccccc1 + [H][H] → O=COC[N+](=O)[O-] + OCc1ccccc1
Broken: C-C in O=C(OC[N+](=O)[O-])C(O)c1ccccc1 80.7, H-H in [H][H] 104.1
Formed: C-H in O=COC[N+](=O)[O-] 101.7, C-H in OCc1ccccc1 83.3
ΔH = 184.8 - 185.0 = -0.2 kcal/mol